# Calculated effects of one substituent (isolated molecules, 298.15 K, ±0.6 kcal/mol)

## Bond dissociation enthalpy

substituent: molecule | product | bond dissociation enthalpy (kcal/mol)
phenyl: O=C(COS(=O)(=O)O)NCc1ccccc1 | O=C(COS(=O)(=O)O)[N]Cc1ccccc1 + [H] | 109.0
H: CNC(=O)COS(=O)(=O)O | C[N]C(=O)COS(=O)(=O)O + [H] | 109.7
acetoxy: CC(=O)OCNC(=O)COS(=O)(=O)O | CC(=O)OC[N]C(=O)COS(=O)(=O)O + [H] | 111.6
benzyl: O=C(COS(=O)(=O)O)NCCc1ccccc1 | O=C(COS(=O)(=O)O)[N]CCc1ccccc1 + [H] | 108.7
methylthio: CSCNC(=O)COS(=O)(=O)O | CSC[N]C(=O)COS(=O)(=O)O + [H] | 107.2
vinyl: C=CCNC(=O)COS(=O)(=O)O | C=CC[N]C(=O)COS(=O)(=O)O + [H] | 110.1
isopropyl: CC(C)CNC(=O)COS(=O)(=O)O | CC(C)C[N]C(=O)COS(=O)(=O)O + [H] | 109.9
methoxycarbonyl: COC(=O)CNC(=O)COS(=O)(=O)O | COC(=O)C[N]C(=O)COS(=O)(=O)O + [H] | 111.6

## Deprotonation enthalpy

substituent: molecule | product | deprotonation enthalpy (kcal/mol)
formyl: NCCNC(=O)OCC=O | NCC[N-]C(=O)OCC=O | 347.6
methoxy: COCOC(=O)NCCN | COCOC(=O)[N-]CCN | 354.8
methoxycarbonyl: COC(=O)COC(=O)NCCN | COC(=O)COC(=O)[N-]CCN | 353.9
phenyl: NCCNC(=O)OCc1ccccc1 | NCC[N-]C(=O)OCc1ccccc1 | 354.5
hydroxymethyl: NCCNC(=O)OCCO | NCC[N-]C(=O)OCCO | 349.6
carbamoyl: NCCNC(=O)OCC(N)=O | NCC[N-]C(=O)OCC(N)=O | 346.2
methylthio: CSCOC(=O)NCCN | CSCOC(=O)[N-]CCN | 353.8
benzyl: NCCNC(=O)OCCc1ccccc1 | NCC[N-]C(=O)OCCc1ccccc1 | 355.4
methyl: CCOC(=O)NCCN | CCOC(=O)[N-]CCN | 358.9
bromo: NCCNC(=O)OCBr | NCC[N-]C(=O)OCBr | 345.2
fluoro: NCCNC(=O)OCF | NCC[N-]C(=O)OCF | 350.4
chloro: NCCNC(=O)OCCl | NCC[N-]C(=O)OCCl | 346.2
acetamido: CC(=O)NCOC(=O)NCCN | CC(=O)NCOC(=O)[N-]CCN | 350.0
cyano: N#CCOC(=O)NCCN | N#CCOC(=O)[N-]CCN | 346.3
isopropyl: CC(C)COC(=O)NCCN | CC(C)COC(=O)[N-]CCN | 356.9
acetoxy: CC(=O)OCOC(=O)NCCN | CC(=O)OCOC(=O)[N-]CCN | 350.8
methylsulfonyl: CS(=O)(=O)COC(=O)NCCN | CS(=O)(=O)COC(=O)[N-]CCN | 341.1
H: COC(=O)NCCN | COC(=O)[N-]CCN | 357.8
cyclopropyl: NCCNC(=O)OCC1CC1 | NCC[N-]C(=O)OCC1CC1 | 356.6
mercapto: NCCNC(=O)OCS | NCC[N-]C(=O)OCS | 351.2
hydroxy: NCCNC(=O)OCO | NCC[N-]C(=O)OCO | 350.9
carboxy: NCCNC(=O)OCC(=O)O | NCC[N-]C(=O)OCC(=O)O | 338.6
nitro: NCCNC(=O)OC[N+](=O)[O-] | NCC[N-]C(=O)OC[N+](=O)[O-] | 344.6
trifluoromethyl: NCCNC(=O)OCC(F)(F)F | NCC[N-]C(=O)OCC(F)(F)F | 349.0
acetyl: CC(=O)COC(=O)NCCN | CC(=O)COC(=O)[N-]CCN | 349.1
ethyl: CCCOC(=O)NCCN | CCCOC(=O)[N-]CCN | 357.5
ethynyl: C#CCOC(=O)NCCN | C#CCOC(=O)[N-]CCN | 353.3
dimethylamino: CN(C)COC(=O)NCCN | CN(C)COC(=O)[N-]CCN | 356.5
tert-butyl: CC(C)(C)COC(=O)NCCN | CC(C)(C)COC(=O)[N-]CCN | 355.9
aminomethyl: NCCNC(=O)OCCN | NCC[N-]C(=O)OCCN | 353.5
vinyl: C=CCOC(=O)NCCN | C=CCOC(=O)[N-]CCN | 355.4
amino: NCCNC(=O)OCN | NCC[N-]C(=O)OCN | 357.3

## Proton affinity

substituent: molecule | product | proton affinity (kcal/mol)
mercapto: O=C(NCc1ccccc1)OCS | [OH+]=C(NCc1ccccc1)OCS | 211.0
acetamido: CC(=O)NCOC(=O)NCc1ccccc1 | CC(=O)NCOC(=[OH+])NCc1ccccc1 | 223.4
acetyl: CC(=O)COC(=O)NCc1ccccc1 | CC(=O)COC(=[OH+])NCc1ccccc1 | 215.4
amino: NCOC(=O)NCc1ccccc1 | NCOC(=[OH+])NCc1ccccc1 | 218.1
methylsulfonyl: CS(=O)(=O)COC(=O)NCc1ccccc1 | CS(=O)(=O)COC(=[OH+])NCc1ccccc1 | 210.1
cyano: N#CCOC(=O)NCc1ccccc1 | N#CCOC(=[OH+])NCc1ccccc1 | 204.5
methoxycarbonyl: COC(=O)COC(=O)NCc1ccccc1 | COC(=O)COC(=[OH+])NCc1ccccc1 | 215.7
bromo: O=C(NCc1ccccc1)OCBr | [OH+]=C(NCc1ccccc1)OCBr | 207.7
methyl: CCOC(=O)NCc1ccccc1 | CCOC(=[OH+])NCc1ccccc1 | 214.7
ethyl: CCCOC(=O)NCc1ccccc1 | CCCOC(=[OH+])NCc1ccccc1 | 215.1
carbamoyl: NC(=O)COC(=O)NCc1ccccc1 | NC(=O)COC(=[OH+])NCc1ccccc1 | 220.1
vinyl: C=CCOC(=O)NCc1ccccc1 | C=CCOC(=[OH+])NCc1ccccc1 | 213.9
methylthio: CSCOC(=O)NCc1ccccc1 | CSCOC(=[OH+])NCc1ccccc1 | 213.5
trifluoromethyl: O=C(NCc1ccccc1)OCC(F)(F)F | [OH+]=C(NCc1ccccc1)OCC(F)(F)F | 206.2
chloro: O=C(NCc1ccccc1)OCCl | [OH+]=C(NCc1ccccc1)OCCl | 207.7
fluoro: O=C(NCc1ccccc1)OCF | [OH+]=C(NCc1ccccc1)OCF | 207.2
acetoxy: CC(=O)OCOC(=O)NCc1ccccc1 | CC(=O)OCOC(=[OH+])NCc1ccccc1 | 218.1
hydroxymethyl: O=C(NCc1ccccc1)OCCO | OCCOC(=[OH+])NCc1ccccc1 | 218.8
H: COC(=O)NCc1ccccc1 | COC(=[OH+])NCc1ccccc1 | 209.5
phenyl: O=C(NCc1ccccc1)OCc1ccccc1 | [OH+]=C(NCc1ccccc1)OCc1ccccc1 | 215.3
ethynyl: C#CCOC(=O)NCc1ccccc1 | C#CCOC(=[OH+])NCc1ccccc1 | 212.2
hydroxy: O=C(NCc1ccccc1)OCO | OCOC(=[OH+])NCc1ccccc1 | 210.0
methoxy: COCOC(=O)NCc1ccccc1 | COCOC(=[OH+])NCc1ccccc1 | 214.1
carboxy: O=C(O)COC(=O)NCc1ccccc1 | O=C(O)COC(=[OH+])NCc1ccccc1 | 212.0
formyl: O=CCOC(=O)NCc1ccccc1 | O=CCOC(=[OH+])NCc1ccccc1 | 212.2
nitro: O=C(NCc1ccccc1)OC[N+](=O)[O-] | O=[N+]([O-])COC(=[OH+])NCc1ccccc1 | 203.3
tert-butyl: CC(C)(C)COC(=O)NCc1ccccc1 | CC(C)(C)COC(=[OH+])NCc1ccccc1 | 215.9
cyclopropyl: O=C(NCc1ccccc1)OCC1CC1 | [OH+]=C(NCc1ccccc1)OCC1CC1 | 215.5
isopropyl: CC(C)COC(=O)NCc1ccccc1 | CC(C)COC(=[OH+])NCc1ccccc1 | 215.2